**Conformers of CC(C)(c1c[nH]nn1)[C@H](F)CS[C@H]1CCCC[C@@H]1C(F)(F)F (computed, gas phase, atoms numbered as in the SMILES, hydrogens last, ±0.004 eV)**

conformer	shape	energy above the lowest (eV)
1	C1-C2-C4-C5 -152°; C1-C2-C9-F10 65°; C2-C9-C11-S12 -165°; C9-C11-S12-C13 103°; C11-S12-C13-C14 172°; S12 on C13 axial; C19 on C18 axial	0.000
2	C1-C2-C4-C5 -13°; C1-C2-C9-F10 62°; C2-C9-C11-S12 -158°; C9-C11-S12-C13 76°; C11-S12-C13-C14 76°; S12 on C13 axial; C19 on C18 axial	0.010
3	C1-C2-C4-C5 -8°; C1-C2-C9-F10 59°; C2-C9-C11-S12 -176°; C9-C11-S12-C13 -83°; C11-S12-C13-C14 140°; S12 on C13 equatorial; C19 on C18 equatorial	0.051
4	C1-C2-C4-C5 -138°; C1-C2-C9-F10 67°; C2-C9-C11-S12 -158°; C9-C11-S12-C13 -76°; C11-S12-C13-C14 -47°; S12 on C13 equatorial; C19 on C18 equatorial	0.057
5	C1-C2-C4-C5 6°; C1-C2-C9-F10 45°; C2-C9-C11-S12 58°; C9-C11-S12-C13 82°; C11-S12-C13-C14 139°; S12 on C13 axial; C19 on C18 axial	0.093